**Vibrations (computed, isolated molecules, harmonic)**

NC[C@H]1NCNC[C@H]1C=O, C6H13N3O:

Vibrational wavenumbers, cm⁻¹: 64, 107, 139, 172, 209, 227, 239, 325, 384, 389, 459, 485, 527, 610, 751, 765, 832, 854, 885, 913, 932, 944, 995, 1008, 1055, 1071, 1098, 1122, 1131, 1163, 1170, 1222, 1252, 1270, 1287, 1329, 1336, 1366, 1376, 1404, 1419, 1433, 1434, 1468, 1505, 1506, 1515, 1524, 1662, 1778, 2901, 2950, 2954, 2981, 3019, 3051, 3069, 3102, 3119, 3505, 3507, 3530, 3595
Zero-point energy: 127.8 kcal/mol
Entropy at 298.15 K (vibrations below 60 cm^-1 counted as 60): 405.9 J/(mol K)
Rotational constants (GHz): 1.899, 1.124, 0.966

NC[C@H]1NCNC[C@@H]1C=O, C6H13N3O:

Vibrational wavenumbers, cm⁻¹: 56, 77, 132, 162, 234, 280, 298, 321, 352, 386, 408, 457, 549, 602, 641, 813, 838, 848, 893, 919, 934, 968, 990, 1028, 1062, 1103, 1110, 1149, 1151, 1181, 1195, 1199, 1247, 1273, 1297, 1315, 1357, 1359, 1371, 1388, 1422, 1425, 1433, 1472, 1495, 1502, 1507, 1516, 1668, 1765, 2902, 2925, 2952, 3002, 3020, 3075, 3090, 3100, 3103, 3501, 3507, 3530, 3596
Zero-point energy: 127.9 kcal/mol
Entropy at 298.15 K (vibrations below 60 cm^-1 counted as 60): 408.5 J/(mol K)
Rotational constants (GHz): 1.791, 1.187, 0.809

NC[C@H]1NCO[C@H]2OCSCC[C@H]21, C8H16N2O2S:

Vibrational wavenumbers, cm⁻¹: 46, 93, 116, 132, 199, 217, 252, 262, 298, 314, 342, 364, 398, 454, 460, 517, 542, 610, 631, 650, 698, 732, 781, 844, 849, 866, 912, 928, 956, 975, 996, 1016, 1043, 1063, 1084, 1089, 1106, 1126, 1154, 1170, 1190, 1223, 1230, 1243, 1268, 1290, 1302, 1312, 1326, 1345, 1348, 1375, 1387, 1404, 1410, 1421, 1436, 1441, 1476, 1488, 1494, 1506, 1513, 1537, 1640, 3005, 3019, 3031, 3039, 3046, 3054, 3058, 3068, 3094, 3103, 3122, 3126, 3145, 3509, 3534, 3599
Zero-point energy: 159.3 kcal/mol
Entropy at 298.15 K (vibrations below 60 cm^-1 counted as 60): 451.7 J/(mol K)
Rotational constants (GHz): 1.171, 0.514, 0.447